## Calculated isomers (gas phase, 298.15 K)

### C11H15NO (±1 kJ/mol)

isomer	relative enthalpy (kJ/mol)
NCC/C=C\c1cccc(CO)c1	6
NCC/C=C/c1cccc(CO)c1	0

### C5H7FO (±1.4 kJ/mol)

isomer	relative enthalpy (kJ/mol)
F[C@H]1O[C@@H]1C1CC1	33
C=C(CF)[C@H]1CO1	31
C=CC[C@H]1O[C@@H]1F	10
C=C(C)[C@H]1O[C@H]1F	0

### C7H16N2O2S2 (±2 kJ/mol)

isomer	relative enthalpy (kJ/mol)
CS[C@]1(C)CCS[C@@H]([C@H](O)NO)N1	118
CS[C@H]1CCCN[C@@H](S(N)(=O)=O)C1	0

### C5H7BrClN (±0.8 kJ/mol)

isomer	relative enthalpy (kJ/mol)
C=C[C@H](Cl)N/C=C/Br	15
C=C[C@H](Cl)N/C=C\Br	0

### C13H13ClO3 (±1.1 kJ/mol)

isomer	relative enthalpy (kJ/mol)
CC(=O)CC(=O)/C=C\[C@H](O)c1ccc(Cl)cc1	5
CC(=O)CC(=O)/C=C/[C@H](O)c1ccc(Cl)cc1	0

### C12H20ClN2OP (±1.1 kJ/mol)

isomer	relative enthalpy (kJ/mol)
CP(C)c1c[nH]c(C[C@]2(Cl)CC[C@H](NO)C2)c1	1
CP(C)c1c[nH]c(C[C@]2(Cl)CC[C@@H](NO)C2)c1	0

### C7H14N2O3 (±0.9 kJ/mol)

isomer	relative enthalpy (kJ/mol)
NC[C@H]1CCC[C@H](O[N+](=O)[O-])C1	7
NC[C@H]1CCC[C@@H](O[N+](=O)[O-])C1	0

### C12H14ClN (±1 kJ/mol)

isomer	relative enthalpy (kJ/mol)
CC(C)/C=C\C=N/c1ccc(Cl)cc1	19
CC(C)/C=C\C=N\c1ccc(Cl)cc1	14
CC(C)/C=C/C=N\c1ccc(Cl)cc1	11
CC(C)/C=C/C=N/c1ccc(Cl)cc1	0